**Acidities, computed (gas phase, 298.15 K, machine-learned potential, ±1.9 kJ/mol)**

**O=C(O)c1nccs1**

ion formed: atom, deprotonation enthalpy (kJ/mol)
O=C([O-])c1nccs1: O, 1404

**C=C(C)C(CO)CCC**

C=C(C)C(C[O-])CCC: O, 1554

**N#CCCCCCBr**

N#C[CH-]CCCCBr: C, 1542

**CSCCCC(=O)O**

CSCCCC(=O)[O-]: O, 1429
CSCC[CH-]C(=O)O: C, 1522

**CS(=O)CCN**

[CH2-]S(=O)CCN: C, 1556
CS(=O)[CH-]CN: C, 1559
CS(=O)CC[NH-]: N, 1605

**NCN1CC(S)CC1=O**

NCN1CC([S-])CC1=O: S, 1424
NCN1CC(S)[CH-]C1=O: C, 1507